Calculated acidities of CN(C)C1CC([N+](=O)[O-])CO1 (isolated molecules, 298.15 K, machine-learned potential, ±2 kJ/mol):

{"ion_formed": "CN(C)C1C[C-]([N+](=O)[O-])CO1", "atom": "C", "deprotonation_enthalpy_kj_per_mol": 1470}